# Geometry of CO[C@@H]1C[C@H](NC(=O)c2ccccc2C#N)C[C@@H]1C(F)F, C15H16F2N2O2 (calculated, isolated molecules, Å, at the energy minimum)

37
C15H16F2N2O2
H 3.8362 0.8341 1.2146
H 0.4545 1.9342 -2.6652
C 2.3323 -0.8001 -0.3990
H -0.1855 -0.0660 -0.2971
H 2.2283 1.9962 -2.7867
H 3.4429 0.9542 -1.1433
H -4.2302 -0.7450 -2.3698
C -1.6825 -1.0433 -1.9461
C 1.8147 0.2403 1.7504
N -0.9047 -1.0222 -2.8047
F 2.9174 2.8507 2.4970
C 2.8110 1.0968 0.9469
N 0.0113 -0.7892 0.3755
H 3.2728 -1.3088 -0.1810
F 3.5913 3.2535 0.4548
H 1.9068 -1.2357 -1.3018
H 1.3681 0.4321 -2.8411
C -4.7298 -1.1068 0.9617
H 0.9358 0.8179 2.0360
C -0.9866 -1.4622 0.9827
C 2.5903 0.6978 -0.5107
C -5.0317 -0.9013 -0.3811
C -3.4133 -1.2882 1.3603
H -5.5216 -1.1300 1.6964
O -0.8178 -2.2099 1.9345
H 2.2651 -0.1333 2.6665
C 2.6661 2.5721 1.1868
H -6.0557 -0.7662 -0.6971
C -2.6841 -1.0474 -0.9169
H -3.1619 -1.4744 2.3941
C -2.3717 -1.2443 0.4365
C -4.0135 -0.8815 -1.3204
O 1.4295 1.3750 -0.9827
H 1.6837 2.9647 0.9373
C 1.3913 -0.9152 0.8081
H 1.4624 -1.8782 1.3045
C 1.3786 1.4295 -2.3999

Rotational constants (GHz): 0.556, 0.172, 0.156